Calculated conformers (isolated molecules, atoms numbered as in the SMILES, hydrogens last, ±0.1 kcal/mol)

CO[C@@]1(NC(C)=O)CC[C@@H]2CCC[C@H]2S1

conformer: shape, ΔE (kcal/mol)
1: C1-O2-C3-N4 51°; O2-C3-N4-C5 67°; C3-N4-C5-C6 -171°; O2 on C3 equatorial; N4 on C3 axial; C11 on C10 equatorial; C13 on C14 equatorial, 0.00
2: C1-O2-C3-N4 -173°; O2-C3-N4-C5 76°; C3-N4-C5-C6 -168°; O2 on C3 equatorial; N4 on C3 axial; C11 on C10 equatorial; C13 on C14 equatorial, 0.90
3: C1-O2-C3-N4 55°; O2-C3-N4-C5 54°; C3-N4-C5-C6 13°; O2 on C3 equatorial; N4 on C3 axial; C11 on C10 equatorial; C13 on C14 equatorial, 1.29
4: C1-O2-C3-N4 -62°; O2-C3-N4-C5 -57°; C3-N4-C5-C6 17°; O2 on C3 equatorial; N4 on C3 axial; C11 on C10 equatorial; C13 on C14 equatorial, 2.39
5: C1-O2-C3-N4 49°; O2-C3-N4-C5 57°; C3-N4-C5-C6 178°, 2.84

CO[C@@]1(NC(C)=O)CC[C@H]2CCC[C@H]2S1

1: C1-O2-C3-N4 50°; O2-C3-N4-C5 58°; C3-N4-C5-C6 -178°; O2 on C3 axial; N4 on C3 equatorial; C11 on C10 equatorial; C13 on C14 axial, 0.00
2: C1-O2-C3-N4 -172°; O2-C3-N4-C5 -175°; C3-N4-C5-C6 171°, 1.47
3: C1-O2-C3-N4 74°; O2-C3-N4-C5 178°; C3-N4-C5-C6 -176°, 1.48
4: C1-O2-C3-N4 60°; O2-C3-N4-C5 52°; C3-N4-C5-C6 -17°; O2 on C3 axial; N4 on C3 equatorial; C11 on C10 equatorial; C13 on C14 axial, 1.49
5: C1-O2-C3-N4 57°; O2-C3-N4-C5 66°; C3-N4-C5-C6 -174°, 1.84

c1coc([SiH2]Cc2cccs2)c1

1: O3-C4-Si5-C6 57°; C4-Si5-C6-C7 56°; Si5-C6-C7-C8 -79°, 0.00
2: O3-C4-Si5-C6 59°; C4-Si5-C6-C7 54°; Si5-C6-C7-C8 87°, 0.01
3: O3-C4-Si5-C6 -59°; C4-Si5-C6-C7 -63°; Si5-C6-C7-C8 82°, 0.08
4: O3-C4-Si5-C6 60°; C4-Si5-C6-C7 -179°; Si5-C6-C7-C8 -86°, 0.76
5: O3-C4-Si5-C6 78°; C4-Si5-C6-C7 -54°; Si5-C6-C7-C8 95°, 0.80